# Enthalpies of isomers, computed (gas phase, 298.15 K)

## C15H21FOSi (±1.2 kJ/mol)

isomer: ΔH relative to the lowest isomer listed (kJ/mol)
C=C[C@@H](OC/C=C/[Si](C)(C)C)c1ccc(F)cc1: 0
C=C[C@@H](OC/C=C\[Si](C)(C)C)c1ccc(F)cc1: 6

## C11H20N2O (±3 kJ/mol)

CC(=O)N[C@@H]1CC[C@H]2CCCCN[C@H]21: 0
O=C(N[C@@H]1CCNC1)C1CCCCC1: 8
C1CC[C@@]23NCOC[C@@H]2NCC[C@@H]3C1: 65
C=C[C@@H]1C[C@H](C(N)=O)CC[C@H]1N(C)C: 77
C1CC[C@@H]2[C@@H](C1)CNC[C@@H]1NCO[C@H]21: 91
C1CN[C@@H]2C[C@@H]3CCC[C@H]3N[C@@H]2OC1: 109
CO[C@@H]1CCCC[C@](C#N)(CN)CC1: 131
C1CNCC[C@@H]2NC[C@@H]3OCC[C@]23C1: 136
CC(=O)[C@@]12N[C@@H]1CCNC[C@@H]2C(C)C: 160
C1CC(O[C@@H]2C[C@H]3CCCN[C@H]3N2)C1: 163
C[C@@H](C=O)[C@@]12CCC[C@@H]1N[C@H]2N(C)C: 192
ON[C@@H]1CC[C@@H]2[C@H]1CN[C@H]1CCC[C@@H]21: 200

## C5H5F2NO (±0.8 kJ/mol)

O=C/C=C/C=N/C(F)F: 0
O=C/C=C\C=N\C(F)F: 12
O=C/C=C/C=N\C(F)F: 19
O=C/C=C\C=N/C(F)F: 32